Computed proton affinities (isolated molecules, 298.15 K, ±1.8 kJ/mol)

C#Cc1cc(C#N)no1

ion formed: atom, proton affinity (kJ/mol)
C#Cc1cc(C#N)[nH+]o1: N, 791
C#Cc1cc(C#[NH+])no1: N, 758

CPF

C[PH2+]F: P, 839

O=P(O)(O)OCCl

OP(O)(=[OH+])OCCl: O, 836
O=P(O)(O)[OH+]CCl: O, 709
O=P(O)([OH2+])OCCl: O, 708